Conformers (computed, isolated molecules, atoms numbered as in the SMILES, hydrogens last, ±0.1 kcal/mol)

**C1C[C@@H]2[C@@H](/N=N/[C@H]3C[C@H]4C[C@H]4N3)C[C@H]2N1**

conformer: shape | ΔE (kcal/mol)
- 1: C3-C4-N5-N6 -133°; N5-N6-C7-C8 -138° | 0.00
- 2: C3-C4-N5-N6 -138°; N5-N6-C7-C8 120° | 0.12
- 3: C3-C4-N5-N6 -132°; N5-N6-C7-C8 126° | 0.16
- 4: C3-C4-N5-N6 -145°; N5-N6-C7-C8 112° | 0.19
- 5: C3-C4-N5-N6 104°; N5-N6-C7-C8 116° | 0.41

**CC(=O)CCN(C=O)COC(F)(F)F**

- 1: C1-C2-C4-C5 172°; C2-C4-C5-N6 -66°; C4-C5-N6-C7 -76°; C5-N6-C7-O8 5°; C5-N6-C9-O10 74° | 0.00
- 2: C1-C2-C4-C5 -162°; C2-C4-C5-N6 80°; C4-C5-N6-C7 98°; C5-N6-C7-O8 4°; C5-N6-C9-O10 83° | 0.51
- 3: C1-C2-C4-C5 173°; C2-C4-C5-N6 178°; C4-C5-N6-C7 75°; C5-N6-C7-O8 3°; C5-N6-C9-O10 74° | 1.97
- 4: C1-C2-C4-C5 -176°; C2-C4-C5-N6 -176°; C4-C5-N6-C7 -74°; C5-N6-C7-O8 -3°; C5-N6-C9-O10 -73° | 1.98

**C[C@@H](c1ccccc1)[C@@H](O)C[C@@H]1CCCS1**

- 1: C1-C2-C3-C4 -157°; C1-C2-C9-O10 159°; C2-C9-O10-H27 171°; C2-C9-C11-C12 156°; C9-C11-C12-C13 172° | 0.00
- 2: C1-C2-C3-C4 40°; C1-C2-C9-O10 170°; C2-C9-O10-H27 59°; C2-C9-C11-C12 176°; C9-C11-C12-C13 -63° | 0.24
- 3: C1-C2-C3-C4 59°; C1-C2-C9-O10 58°; C2-C9-O10-H27 -175°; C2-C9-C11-C12 86°; C9-C11-C12-C13 175° | 0.34
- 4: C1-C2-C3-C4 60°; C1-C2-C9-O10 53°; C2-C9-O10-H27 69°; C2-C9-C11-C12 179°; C9-C11-C12-C13 -64° | 0.56
- 5: C1-C2-C3-C4 42°; C1-C2-C9-O10 171°; C2-C9-O10-H27 59°; C2-C9-C11-C12 175°; C9-C11-C12-C13 -74° | 0.71

**C[C@@H](c1ccccc1)[C@@H](O)C[C@H]1CCCS1**

- 1: C1-C2-C3-C4 -150°; C1-C2-C9-O10 -64°; C2-C9-O10-H27 -62°; C2-C9-C11-C12 170°; C9-C11-C12-C13 177° | 0.00
- 2: C1-C2-C3-C4 -151°; C1-C2-C9-O10 -64°; C2-C9-O10-H27 -62°; C2-C9-C11-C12 171°; C9-C11-C12-C13 178° | 0.14
- 3: C1-C2-C3-C4 -118°; C1-C2-C9-O10 53°; C2-C9-O10-H27 178°; C2-C9-C11-C12 161°; C9-C11-C12-C13 -65° | 0.22
- 4: C1-C2-C3-C4 59°; C1-C2-C9-O10 51°; C2-C9-O10-H27 156°; C2-C9-C11-C12 168°; C9-C11-C12-C13 -52° | 0.28
- 5: C1-C2-C3-C4 61°; C1-C2-C9-O10 58°; C2-C9-O10-H27 -161°; C2-C9-C11-C12 -174°; C9-C11-C12-C13 -175° | 0.40